Calculated proton affinities of CC#CCC(=NO)C1CCC1 (gas phase, 298.15 K, ±0.5 kcal/mol)

ion formed: atom, proton affinity (kcal/mol)
CC#CCC(=[NH+]O)C1CCC1: N, 217.7
CC#CCC(=N[OH2+])C1CCC1: O, 195.2